**Computed proton affinities (gas phase, 298.15 K, ±0.02 eV)**

**O=C(O)c1cccc2cc(F)[nH]c12**

| ion formed | atom | proton affinity (eV) |
| --- | --- | --- |
| OC(=[OH+])c1cccc2cc(F)[nH]c12 | O | 8.565 |

**O=C(O)c1cccc2cc([N+](=O)[O-])[nH]c12**

| ion formed | atom | proton affinity (eV) |
| --- | --- | --- |
| O=[N+]([O-])c1cc2cccc(C(O)=[OH+])c2[nH]1 | O | 8.338 |

**O=Cc1cc2cccc(Br)c2[nH]1**

| ion formed | atom | proton affinity (eV) |
| --- | --- | --- |
| [OH+]=Cc1cc2cccc(Br)c2[nH]1 | O | 8.952 |

**O=Cc1cc2cccc(C(=O)O)c2[nH]1**

| ion formed | atom | proton affinity (eV) |
| --- | --- | --- |
| O=C(O)c1cccc2cc(C=[OH+])[nH]c12 | O | 9.046 |
| O=Cc1cc2cccc(C(O)=[OH+])c2[nH]1 | O | 8.561 |

**O=Cc1cc2cccc(C=O)c2[nH]1**

| ion formed | atom | proton affinity (eV) |
| --- | --- | --- |
| O=Cc1cccc2cc(C=[OH+])[nH]c12 | O | 8.988 |
| O=Cc1cc2cccc(C=[OH+])c2[nH]1 | O | 8.828 |

**O=Cc1cc2cccc(CO)c2[nH]1**

| ion formed | atom | proton affinity (eV) |
| --- | --- | --- |
| OCc1cccc2cc(C=[OH+])[nH]c12 | O | 9.216 |
| O=Cc1cc2cccc(C[OH2+])c2[nH]1 | O | 8.138 |

**O=Cc1cc2cccc(Cc3ccccc3)c2[nH]1**

| ion formed | atom | proton affinity (eV) |
| --- | --- | --- |
| [OH+]=Cc1cc2cccc(Cc3ccccc3)c2[nH]1 | O | 9.267 |

**O=Cc1cccc2cc(Br)[nH]c12**

| ion formed | atom | proton affinity (eV) |
| --- | --- | --- |
| [OH+]=Cc1cccc2cc(Br)[nH]c12 | O | 8.867 |